**Isomers, computed (gas phase, 298.15 K)**

C12H26Si (±0.6 kcal/mol)

| isomer | relative enthalpy (kcal/mol) |
| --- | --- |
| CC(C)(C)C1([Si](C)(C)C)CCCC1 | 9.2 |
| CC(C)(C)[C@@H]1CC[C@H]([Si](C)(C)C)C1 | 2.5 |
| C[C@@H](C[Si](C)(C)C)C1CCCCC1 | 0.0 |

C10H13N3 (±0.6 kcal/mol)

| isomer | relative enthalpy (kcal/mol) |
| --- | --- |
| CC(C)Cc1cccc(N=[N+]=[N-])c1 | 49.3 |
| Cc1ccccc1N(CN)CC#N | 31.3 |
| CC(C)(C)c1[nH]nc2cccnc12 | 23.8 |
| c1cc2c(c3c1CCN3)CNCN2 | 21.3 |
| CC(C)c1nc2ccc(N)cc2[nH]1 | 0.0 |

C6H8BrNO3 (±0.2 kcal/mol)

| isomer | relative enthalpy (kcal/mol) |
| --- | --- |
| CC(=O)N[C@@H]1C[C@H](Br)C(=O)O1 | 0.6 |
| CC(=O)N[C@@H]1C[C@@H](Br)C(=O)O1 | 0.0 |

C10H7N3O3 (±0.3 kcal/mol)

| isomer | relative enthalpy (kcal/mol) |
| --- | --- |
| N#C[C@@H]1C(=O)N[C@@H]1c1ccc([N+](=O)[O-])cc1 | 0.2 |
| N#C[C@@H]1C(=O)N[C@H]1c1ccc([N+](=O)[O-])cc1 | 0.0 |

C12H14O2 (±0.2 kcal/mol)

| isomer | relative enthalpy (kcal/mol) |
| --- | --- |
| C=C(O)CO/C=C\Cc1ccccc1 | 0.0 |
| C=C(O)CO/C=C/Cc1ccccc1 | 0.0 |

C14H23N5 (±0.3 kcal/mol)

| isomer | relative enthalpy (kcal/mol) |
| --- | --- |
| CN(C)[C@@H]1CCCC[C@H]1/N=C\c1cnccc1NN | 6.2 |
| CN(C)[C@@H]1CCCC[C@@H]1/N=C\c1cnccc1NN | 6.0 |
| CN(C)[C@@H]1CCCC[C@H]1/N=C/c1cnccc1NN | 0.5 |
| CN(C)[C@@H]1CCCC[C@@H]1/N=C/c1cnccc1NN | 0.0 |